Conformers, calculated (gas phase, atoms numbered as in the SMILES, hydrogens last, ±0.004 eV)

C[C@@H](CC(=O)O)OC(=O)CCF:

conformer	shape	ΔE (eV)
1	C1-C2-C3-C4 -175°; C2-C3-C4-O5 20°; C3-C4-O6-H19 -178°; C1-C2-O7-C8 85°; C2-O7-C8-O9 -4°	0.000
2	C1-C2-C3-C4 -175°; C2-C3-C4-O5 17°; C3-C4-O6-H19 -178°; C1-C2-O7-C8 87°; C2-O7-C8-O9 -4°	0.009
3	C1-C2-C3-C4 -70°; C2-C3-C4-O5 -8°; C3-C4-O6-H19 179°; C1-C2-O7-C8 159°; C2-O7-C8-O9 1°	0.020
4	C1-C2-C3-C4 66°; C2-C3-C4-O5 -82°; C3-C4-O6-H19 -178°; C1-C2-O7-C8 161°; C2-O7-C8-O9 -2°	0.043

CCc1cc([C@@H](C)COc2cn[nH]c2Br)ccc1/C=N/O:

conformer	shape	ΔE (eV)
1	C1-C2-C3-C4 99°; C4-C5-C6-C7 152°; C5-C6-C8-O9 65°; C6-C8-O9-C10 -172°; C8-O9-C10-C11 -7°	0.000
2	C1-C2-C3-C4 101°; C4-C5-C6-C7 123°; C5-C6-C8-O9 174°; C6-C8-O9-C10 180°; C8-O9-C10-C11 0°	0.005
3	C1-C2-C3-C4 -98°; C4-C5-C6-C7 127°; C5-C6-C8-O9 175°; C6-C8-O9-C10 -75°; C8-O9-C10-C11 -12°	0.016
4	C1-C2-C3-C4 -101°; C4-C5-C6-C7 126°; C5-C6-C8-O9 60°; C6-C8-O9-C10 -175°; C8-O9-C10-C11 -6°	0.019
5	C1-C2-C3-C4 101°; C4-C5-C6-C7 126°; C5-C6-C8-O9 -68°; C6-C8-O9-C10 178°; C8-O9-C10-C11 2°	0.023

CCc1cc([C@@H](C)COc2cn[nH]c2Br)ccc1/C=N\O:

conformer	shape	ΔE (eV)
1	C1-C2-C3-C4 105°; C4-C5-C6-C7 123°; C5-C6-C8-O9 52°; C6-C8-O9-C10 65°; C8-O9-C10-C11 27°	0.000
2	C1-C2-C3-C4 92°; C4-C5-C6-C7 -53°; C5-C6-C8-O9 -68°; C6-C8-O9-C10 167°; C8-O9-C10-C11 15°	0.017
3	C1-C2-C3-C4 -91°; C4-C5-C6-C7 -55°; C5-C6-C8-O9 174°; C6-C8-O9-C10 -180°; C8-O9-C10-C11 0°	0.019
4	C1-C2-C3-C4 98°; C4-C5-C6-C7 131°; C5-C6-C8-O9 174°; C6-C8-O9-C10 -180°; C8-O9-C10-C11 -1°	0.050